Isomers of C13H16O, computed (gas phase, 298.15 K, ±1 kJ/mol):

isomer: enthalpy above the lowest of these (kJ/mol)
c1ccc2c(c1)CCC[C@H]1CCO[C@@H]21: 9.3
c1ccc2c(c1)CCC[C@H]1CCO[C@H]21: 0.0